# Computed reaction enthalpies from bond strengths (gas phase, 298.15 K, bond dissociation enthalpies in kJ/mol, ±2 kJ/mol)

CC(C)(Br)CS + F -> FCS + CC(C)Br: ΔH 64 kJ/mol
  broken: C-C in CC(C)(Br)CS 343, F-H in F 570
  formed: C-F in FCS 442, C-H in CC(C)Br 407

NC(=O)CC=CCOP(=O)(O)O + CCl -> CCOP(=O)(O)O + NC(=O)CC=CCl: ΔH 22 kJ/mol
  broken: C-C in NC(=O)CC=CCOP(=O)(O)O 457, C-Cl in CCl 350
  formed: C-C in CCOP(=O)(O)O 383, C-Cl in NC(=O)CC=CCl 402